# Geometry, computed (gas phase, Å, at the energy minimum)

## CC(C)[C@@H]1C[C@@H]2CCC[C@]23CO[C@H](Cl)[C@H]13, C13H21ClO

36
CC(C)[C@@H]1C[C@@H]2CCC[C@]23CO[C@H](Cl)[C@H]13 C13H21ClO
C -1.0033 0.1584 0.9451
H -0.9521 -3.7746 -0.3139
H -3.5653 -2.5727 -0.4154
O -0.1429 1.2198 -2.0183
C 0.6409 0.0618 -2.1240
C -2.8424 -1.9620 0.1259
H -1.8667 -1.1612 -1.5920
H -3.3248 -1.0197 0.3799
C 1.0701 0.8624 0.0282
H 0.5232 2.0546 3.1034
H 0.8486 -0.0010 1.9362
H 2.9652 0.4935 0.9799
C 2.0672 2.4082 1.5543
Cl -0.0159 -0.9492 -3.4214
C 0.7609 -0.4726 -0.6998
H -1.6080 0.8576 0.3614
C -0.5089 -1.0153 0.0660
H 2.1188 3.4000 1.1059
H 3.0798 1.7173 -0.2874
H -0.3416 2.5197 -0.4674
H -2.5996 -2.4814 1.0561
C 0.4436 1.9221 -0.9246
H -0.1012 -1.7472 0.7755
C 0.3228 0.7641 1.3500
C -1.0735 -3.1188 -1.1794
C 2.4410 1.3227 0.5027
H 1.6471 0.3160 -2.4747
H 1.2218 2.5920 -1.3043
H -1.6025 -0.1921 1.7833
C -1.5893 -1.7570 -0.7220
H 2.7665 2.4035 2.3882
H 1.5837 -1.1843 -0.6415
H -1.7778 -3.5939 -1.8624
H -0.1148 -3.0474 -1.6883
H -0.0781 2.8757 1.6754
C 0.6074 2.1010 2.0194

Rotational constants (GHz): 0.829, 0.445, 0.338

## CP(C)c1noc2c1[C@@H](C(=O)Nc1ccnc3c1CCCC3)CC2, C18H22N3O2P

46
CP(C)c1noc2c1[C@@H](C(=O)Nc1ccnc3c1CCCC3)CC2 C18H22N3O2P
C 2.7799 -2.9127 0.0862
H 0.5091 0.8799 4.5584
H 1.3906 -5.1106 -0.9664
H -2.4573 4.2951 -1.8790
C 1.9906 -4.0105 0.7815
H 2.6463 -4.8224 1.0953
C 1.8792 -1.7190 -0.2070
H -0.7866 -0.9385 2.7179
H -0.8173 2.0152 4.2038
H -0.6161 3.5099 -3.1954
C -1.3256 3.9976 -0.0986
H -1.9985 0.3614 2.6146
N 0.0957 0.1934 -1.2767
C -0.3243 3.8261 -2.1980
C -0.5063 1.2966 -1.8290
H 0.8712 2.5437 4.0864
H 1.7204 -1.1515 0.7174
C 0.0995 -3.4385 -0.7856
H 2.3900 -1.0426 -0.8986
O -1.4506 1.2603 -2.5898
C -1.4845 4.5610 -1.4652
C -0.5732 2.5584 1.3627
N -1.4001 3.3531 2.0130
H 3.1829 -3.3050 -0.8510
P 0.2763 1.1663 2.1828
H 1.1926 2.5010 -1.3075
C -1.8301 -2.8932 -1.8773
H 0.8736 0.3822 -0.6650
H -1.3794 5.6432 -1.5050
H -2.7614 -3.2355 -2.3105
C -0.4819 2.9529 -0.0000
H -2.1767 -0.8252 -2.3705
H 0.2344 -5.2177 0.3397
H -1.3163 -0.3582 1.1393
C 0.9208 -4.5371 -0.1623
C 0.5427 -2.1147 -0.7896
C 0.1900 1.7099 3.9287
C -1.0987 -0.0536 2.1624
C -0.3082 -1.1465 -1.3495
H 1.5241 -3.6055 1.6842
C 0.1058 2.6038 -1.3359
C -1.5148 -1.5420 -1.9170
H 3.6271 -2.5877 0.6901
H 0.5265 4.4999 -2.2801
N -1.0658 -3.8292 -1.3219
O -1.8954 4.2866 1.0683

Rotational constants (GHz): 0.363, 0.155, 0.126

## CS(=O)(=O)CC#CC(F)(F)F, C5H5F3O2S

16
CS(=O)(=O)CC#CC(F)(F)F C5H5F3O2S
F 2.5312 1.3024 -2.6722
C -0.9553 1.0430 0.5685
F 1.9999 -0.7838 -2.6695
H -0.8804 2.0538 0.9702
H -0.3327 -2.2933 2.1297
O -1.5230 0.1733 2.9347
C -0.5991 -1.6362 1.3052
H 0.1099 -1.7433 0.4895
H -1.9975 0.8323 0.3342
S -0.4920 -0.0023 1.9586
H -1.6190 -1.8276 0.9840
O 0.8737 0.2710 2.2774
F 0.8464 0.6205 -3.8239
C 1.5049 0.4552 -2.6762
C 0.6266 0.6747 -1.5273
C -0.0936 0.8604 -0.5827

Rotational constants (GHz): 2.353, 0.383, 0.378